Computed bond lengths and angles of O=[N+]([O-])[C@H]1C[C@H]2CCNCS[C@H]2[C@]1(F)/C=N/O (isolated molecules, atoms numbered as in the SMILES, hydrogens last):

bond	length (Å)
O1=N2	1.217
N2-O3	1.223
N2-C4	1.497
C4-C5	1.512
C5-C6	1.531
C6-C7	1.521
C7-C8	1.537
C8-N9	1.455
N9-C10	1.434
C10-S11	1.833
S11-C12	1.808
C12-C13	1.541
C13-F14	1.393
C13-C15	1.498
C15=N16	1.271
N16-O17	1.393
C13-C4	1.536
C12-C6	1.557

angle	value (degrees)
O1-N2-O3	125.6
O1-N2-C4	118.3
O3-N2-C4	116.0
N2-C4-C5	115.2
N2-C4-C13	110.8
C5-C4-C13	103.8
C4-C5-C6	101.7
C5-C6-C7	113.2
C5-C6-C12	104.7
C7-C6-C12	117.2
C6-C7-C8	114.9
C7-C8-N9	117.5
C8-N9-C10	116.7
N9-C10-S11	117.7